Effects of one substituent, calculated (gas phase, 298.15 K, ±3 kJ/mol)

Addition of methanol to the carbonyl group with CO:

substituent      molecule                       product                           reaction enthalpy (kJ/mol)
trifluoromethyl  N#CCC(=O)c1cccc(C(F)(F)F)c1    COC(O)(CC#N)c1cccc(C(F)(F)F)c1    -49
chloro           N#CCC(=O)c1cccc(Cl)c1          COC(O)(CC#N)c1cccc(Cl)c1          -47
mercapto         N#CCC(=O)c1cccc(S)c1           COC(O)(CC#N)c1cccc(S)c1           -46
methylsulfonyl   CS(=O)(=O)c1cccc(C(=O)CC#N)c1  COC(O)(CC#N)c1cccc(S(C)(=O)=O)c1  -44
ethyl            CCc1cccc(C(=O)CC#N)c1          CCc1cccc(C(O)(CC#N)OC)c1          -43

Bond dissociation enthalpy:

substituent    molecule                 product                           bond dissociation enthalpy (kJ/mol)
dimethylamino  CSCNC(=O)OCN(C)C         CSCNC(=O)O[CH]N(C)C + [H]         406
methyl         CCOC(=O)NCSC             C[CH]OC(=O)NCSC + [H]             409
isopropyl      CSCNC(=O)OCC(C)C         CSCNC(=O)O[CH]C(C)C + [H]         413
tert-butyl     CSCNC(=O)OCC(C)(C)C      CSCNC(=O)O[CH]C(C)(C)C + [H]      413
nitro          CSCNC(=O)OC[N+](=O)[O-]  CSCNC(=O)O[CH][N+](=O)[O-] + [H]  417